**Enthalpies of isomers, calculated (isolated molecules, 298.15 K)**

C11H14OS (±0.6 kcal/mol):

| isomer | enthalpy above the lowest of these (kcal/mol) |
| --- | --- |
| c1ccc(SC[C@H]2CCOC2)cc1 | 16.3 |
| CC[C@H]1OCc2ccc(C)cc2S1 | 5.8 |
| c1ccc(OC2CCSCC2)cc1 | 7.1 |
| Cc1ccc2c(c1)SC[C@H]2CCO | 0.0 |
| CC(C)(C)c1ccc2c(c1)SCO2 | 7.6 |

C8H9N7O4S (±0.3 kcal/mol):

| isomer | enthalpy above the lowest of these (kcal/mol) |
| --- | --- |
| COC(=O)c1nsnc1[C@H](c1nn[nH]n1)[C@H](O)C(N)=O | 0.0 |
| COC(=O)c1nsnc1[C@H](c1nn[nH]n1)[C@@H](O)C(N)=O | 0.0 |

C9H13NS2 (±0.2 kcal/mol):

| isomer | enthalpy above the lowest of these (kcal/mol) |
| --- | --- |
| C[C@H](c1ccsc1)[C@@H]1CSCN1 | 0.0 |
| C[C@H](c1ccsc1)[C@H]1CSCN1 | 0.0 |

C7H7F3 (±0.5 kcal/mol):

| isomer | enthalpy above the lowest of these (kcal/mol) |
| --- | --- |
| FC(F)(F)CC#CC1CC1 | 39.1 |
| FC(F)(F)C1=C[C@H]1C1CC1 | 63.9 |
| C=C[C@H]1C=C(C(F)(F)F)C1 | 31.5 |
| C=CC1=C[C@H](C(F)(F)F)C1 | 23.2 |
| C#CC/C=C/CC(F)(F)F | 33.2 |
| C#C[C@H]1CC[C@@H]1C(F)(F)F | 36.6 |
| CC#C[C@H]1C[C@@H]1C(F)(F)F | 35.8 |
| FC(F)(F)C1C=CCC=C1 | 0.0 |